Isomers (calculated, isolated molecules, 298.15 K, ±1.1 kJ/mol)

C2H3BrF2

isomer: relative enthalpy (kJ/mol)
FC[C@H](F)Br: 36
FC(F)CBr: 0

C16H30O3Si

COC[Si](C)(C)[C@]12CC[C@H]1OC[C@@H]1CCOCCC[C@@H]12: 17
COC[Si](C)(C)[C@]12CC[C@H]1OC[C@H]1CCOCCC[C@H]12: 10
COC[Si](C)(C)[C@]12CC[C@H]1OC[C@@H]1CCOCCC[C@H]12: 6
COC[Si](C)(C)[C@]12CC[C@H]1OC[C@H]1CCOCCC[C@@H]12: 0

C12H13NO4

COC(=O)[C@H]1COC(=O)[C@@H]1c1ccc(N)cc1: 0
COC(=O)[C@H]1COC(=O)[C@H]1c1ccc(N)cc1: 3

C8H12O3

CC(=O)CC(=O)/C=C/CCO: 0
CC(=O)CC(=O)/C=C\CCO: 11

C16H19FN4OS

O=C(Cn1nc2cnc(F)cc2n1)[C@H]1CC[C@@H]2CCSCC[C@H]21: 3
O=C(Cn1nc2cnc(F)cc2n1)[C@H]1CC[C@@H]2CCSCC[C@@H]21: 12
O=C(Cn1nc2cnc(F)cc2n1)[C@H]1CC[C@H]2CCSCC[C@H]21: 17
O=C(Cn1nc2cnc(F)cc2n1)[C@H]1CC[C@H]2CCSCC[C@@H]21: 0

C10H12S

C=C(C)/C(C)=C/c1cccs1: 0
C=C(C)/C(C)=C\c1cccs1: 10

C16H14FN

Fc1ccc(/C=C/[C@H]2C[C@H]2c2ccncc2)cc1: 4
Fc1ccc(/C=C\[C@H]2C[C@H]2c2ccncc2)cc1: 7
Fc1ccc(/C=C/[C@H]2C[C@@H]2c2ccncc2)cc1: 0
Fc1ccc(/C=C\[C@H]2C[C@@H]2c2ccncc2)cc1: 3

C8H11F3O2S

C[S@](=O)[C@H]1C=CCC[C@@H]1OC(F)(F)F: 5
C[S@](=O)[C@@H]1C=CCC[C@H]1OC(F)(F)F: 0
C[S@](=O)[C@H]1C=CCC[C@H]1OC(F)(F)F: 8
C[S@](=O)[C@@H]1C=CCC[C@@H]1OC(F)(F)F: 8